Calculated tautomeric equilibria (gas phase, 298.15 K, ±0.4 kcal/mol)

| tautomer A | tautomer B | ΔH (A to B) (kcal/mol) | ΔG (A to B) (kcal/mol) |
| --- | --- | --- | --- |
| C#CCOC(O)C(=C)N | C#CCOC(=O)C(C)N | -21.3 | -22.0 |
| C#CCOC(O)=C(C)N | C#CCOC(=O)C(C)N | -23.9 | -23.9 |
| C#CCOC(O)C(C)=N | C#CCOC(=O)C(C)N | -16.1 | -16.4 |
| NC(C=S)C(F)F | N=C(CS)C(F)F | -7.2 | -7.6 |
| NC(=CS)C(F)F | N=C(CS)C(F)F | 0.7 | 0.9 |
| NC(CS)=C(F)F | N=C(CS)C(F)F | -8.6 | -8.8 |
| CSC=C(O)O | CSCC(=O)O | -24.4 | -24.1 |
| CCc1cnn[nH]1 | CCc1c[nH]nn1 | -0.5 | -0.4 |
| CCc1cn[nH]n1 | CCc1c[nH]nn1 | 3.4 | 3.4 |
| COC(N)C(O)=NCN | COC(N)C(=O)NCN | -14.8 | -15.5 |
| COC(=N)C(O)NCN | COC(N)C(=O)NCN | -14.7 | -15.2 |
| COC(N)=C(O)NCN | COC(N)C(=O)NCN | -26.9 | -27.1 |
| COc1cnc(=N)[nH]n1 | COc1cnc(N)nn1 | -11.5 | -11.2 |
| COc1c[nH]c(=N)nn1 | COc1cnc(N)nn1 | -26.6 | -25.9 |
| CC(O)=NCSCF | CC(=O)NCSCF | -13.1 | -13.9 |
| C=C(O)NCSCF | CC(=O)NCSCF | -24.7 | -25.3 |
| NCCN(C=O)C=CO | NCCN(C=O)CC=O | -2.6 | -3.5 |
| COc1ccc(=O)[nH]c1 | COc1ccc(O)nc1 | -2.2 | -2.1 |
| C=CCC=C(N)S | C=CCCC(N)=S | -14.3 | -14.3 |
| C=CCCC(=N)S | C=CCCC(N)=S | -8.8 | -8.5 |
| C=C(O)ON1CCCC1 | CC(=O)ON1CCCC1 | -22.0 | -22.6 |
| C=CC(O)C=N | C=CC(=O)CN | -8.7 | -9.4 |
| C=CC(O)=CN | C=CC(=O)CN | -3.7 | -4.5 |